Reaction energies (calculated, isolated molecules, 298.15 K, ±0.6 kcal/mol):

| reaction | type | reaction enthalpy (kcal/mol) | ΔG (kcal/mol) | log10 K |
| --- | --- | --- | --- | --- |
| C=CC(=O)O + CCOC -> COCC=CC(=O)O + C | reverse of the exchange of groups with methane | -4.9 | -3.1 | 2.2 |
| COCC=CC(=O)OC + O -> COCC=CC(=O)O + CO | reverse of the esterification with methanol | 4.9 | 3.8 | -2.8 |
| C=CC(=O)OC + CCOC -> COCC=CC(=O)OC + C | reverse of the exchange of groups with methane | -4.7 | -3.0 | 2.2 |
| COCCC(O)C(=O)OC -> COCC=CC(=O)OC + O | reverse of the addition of water to the C=C bond | 10.2 | -1.3 | 1.0 |